Reaction enthalpies from bond strengths (calculated, gas phase, 298.15 K, bond dissociation enthalpies in kJ/mol, machine-learned potential, ±2 kJ/mol)

Cc1conc1CO + O (water) → OCO + Cc1cnoc1: ΔH 33 kJ/mol
  broken: C-C in Cc1conc1CO 438, O-H in O (water) 496
  formed: C-O in OCO 413, C-H in Cc1cnoc1 488

Cc1csnc1P(C)C + ClCl (chlorine) → Cl (hydrogen chloride) + CP(C)c1nscc1CCl: ΔH -116 kJ/mol
  broken: H-C in Cc1csnc1P(C)C 380, Cl-Cl in ClCl (chlorine) 242
  formed: H-Cl in Cl (hydrogen chloride) 431, C-Cl in CP(C)c1nscc1CCl 307